Computed bonds broken and formed (gas phase, 298.15 K, bond dissociation enthalpies in kJ/mol, ±2 kJ/mol)

CC(C)(C=O)CO + Br → O=CBr + CC(C)CO: ΔH 23.5 kJ/mol
  broken: C-C in CC(C)(C=O)CO 348.2, Br-H in Br 364.7
  formed: C-Br in O=CBr 283.1, C-H in CC(C)CO 406.3

CC(C)(C=O)C[N+](=O)[O-] + BrBr → CC(C)(Br)C=O + O=[N+]([O-])CBr: ΔH 2.3 kJ/mol
  broken: C-C in CC(C)(C=O)C[N+](=O)[O-] 318.1, Br-Br in BrBr 192.5
  formed: C-Br in CC(C)(Br)C=O 243.0, C-Br in O=[N+]([O-])CBr 265.3

CC(C)(CBr)C1CC1 + N → CC(C)(N)C1CC1 + CBr: ΔH 33.0 kJ/mol
  broken: C-C in CC(C)(CBr)C1CC1 358.0, N-H in N 448.6
  formed: C-N in CC(C)(N)C1CC1 352.7, C-H in CBr 420.9

CC(C)(CC#N)C(=O)O + OO → N#CO + CC(C)(CO)C(=O)O: ΔH -178.5 kJ/mol
  broken: C-C in CC(C)(CC#N)C(=O)O 510.4, O-O in OO 209.5
  formed: C-O in N#CO 491.9, C-O in CC(C)(CO)C(=O)O 406.5

CC(C)(CC#N)C1CC1 + OO → CC(C)(O)C1CC1 + N#CCO: ΔH -201.6 kJ/mol
  broken: C-C in CC(C)(CC#N)C1CC1 334.1, O-O in OO 209.5
  formed: C-O in CC(C)(O)C1CC1 396.8, C-O in N#CCO 348.4